Calculated reaction enthalpies from bond strengths (isolated molecules, 298.15 K, bond dissociation enthalpies in kJ/mol, from a machine-learned potential, ±2 kJ/mol):

O=C(CO)C(O)Br + ClCl -> O=C(CO)C(O)(Cl)Br + Cl: ΔH -106 kJ/mol
  broken: C-H in O=C(CO)C(O)Br 351, Cl-Cl in ClCl 242
  formed: C-Cl in O=C(CO)C(O)(Cl)Br 268, H-Cl in Cl 431